Bonds broken and formed, calculated (isolated molecules, 298.15 K, bond dissociation enthalpies in kJ/mol, ±2 kJ/mol):

c1cnc2c(n1)CCC2 + chloromethane (CCl) → methane (C) + Clc1cnc2c(n1)CCC2: ΔH -24.5 kJ/mol
  broken: H-C in c1cnc2c(n1)CCC2 452.1, C-Cl in chloromethane (CCl) 349.7
  formed: H-C in methane (C) 438.0, C-Cl in Clc1cnc2c(n1)CCC2 388.3